Tautomeric equilibria (computed, isolated molecules, 298.15 K, machine-learned potential, ±1.7 kJ/mol):

| tautomer A | tautomer B | ΔH (A to B) (kJ/mol) | ΔG (A to B) (kJ/mol) |
| --- | --- | --- | --- |
| CCC(=O)OCBr | CC=C(O)OCBr | 97.2 | 97.2 |
| CCC(=O)OCC(=O)O | CCC(=O)OC=C(O)O | 104.4 | 106.0 |
| CCC(=O)OCC(=O)O | CC=C(O)OC=C(O)O | 217.8 | 215.9 |
| CCC(=O)OCC(=O)O | CC=C(O)OCC(=O)O | 108.6 | 110.4 |
| CCC(=O)OCC(F)(F)F | CC=C(O)OCC(F)(F)F | 108.5 | 108.0 |